Relaxed molecules: calculated positions (bohr); atoms in the order of the SMILES, hydrogens last

O=C1OC[C@@H](CCl)[C@H]1Cl

atom x y z
O1 -4.154 3.272 2.874
C2 -2.585 1.850 2.110
O3 -1.308 0.212 3.597
C4 0.467 -1.232 2.135
C5 0.915 0.332 -0.246
C6 1.941 -1.132 -2.469
Cl7 4.998 -2.355 -1.725
C8 -1.661 1.552 -0.607
Cl9 -3.861 -0.470 -2.187
H10 2.151 -1.495 3.271
H11 -0.367 -3.064 1.689
H12 2.226 1.861 0.218
H13 2.154 0.060 -4.126
H14 0.748 -2.733 -2.932
H15 -1.663 3.342 -1.603

C5 [C@@H]: H12, C6, C8 clockwise seen from C4

C[Si](C)(C)[C@@H]1COC(=O)[C@H]1C1CC1

atom x y z
C1 3.958 -1.773 1.458
Si2 0.563 -1.632 2.416
C3 0.016 1.035 4.652
C4 -0.361 -4.671 3.961
C5 -1.472 -1.241 -0.484
C6 -1.729 -3.634 -2.071
O7 -2.527 -2.818 -4.540
C8 -1.930 -0.350 -4.878
O9 -2.395 0.753 -6.796
C10 -0.634 0.658 -2.507
C11 -1.218 3.387 -2.009
C12 0.050 5.379 -3.570
C13 0.757 5.067 -0.836
H14 5.142 -2.180 3.096
H15 4.300 -3.255 0.064
H16 4.606 0.012 0.654
H17 0.539 2.843 3.812
H18 -1.969 1.143 5.196
H19 1.125 0.783 6.372
H20 0.736 -4.979 5.678
H21 -0.045 -6.290 2.722
H22 -2.355 -4.662 4.489
H23 -3.374 -0.688 0.130
H24 0.067 -4.631 -2.286
H25 -3.142 -4.946 -1.367
H26 1.401 0.463 -2.865
H27 -3.159 3.753 -1.475
H28 1.376 4.742 -4.985
H29 -1.047 7.011 -4.100
H30 0.142 6.489 0.487
H31 2.574 4.233 -0.415

CC(=O)OC(=O)CCC(=O)c1ccc(C#N)cc1

atom x y z
C1 -0.681 -3.984 6.937
C2 -1.448 -1.727 8.462
O3 -1.819 -1.684 10.678
O4 -1.960 0.484 7.082
C5 -0.363 1.203 5.215
O6 1.740 0.387 4.968
C7 -1.517 3.237 3.598
C8 -0.373 3.194 0.972
C9 -0.938 0.722 -0.350
O10 -2.147 -0.922 0.703
C11 0.025 0.332 -2.977
C12 -0.561 -1.931 -4.199
C13 0.297 -2.384 -6.627
C14 1.762 -0.559 -7.853
C15 2.658 -1.012 -10.371
N16 3.381 -1.369 -12.406
C17 2.363 1.705 -6.644
C18 1.488 2.142 -4.211
H19 -1.327 -5.662 7.923
H20 1.368 -4.018 6.789
H21 -1.458 -3.897 5.037
H22 -3.553 2.974 3.547
H23 -1.138 5.045 4.514
H24 -1.103 4.751 -0.168
H25 1.674 3.423 1.077
H26 -1.693 -3.311 -3.211
H27 -0.151 -4.129 -7.585
H28 3.500 3.097 -7.610
H29 1.967 3.899 -3.287